Electron affinities of radicals, calculated (isolated molecules, 298.15 K, from a machine-learned potential, ±1.9 kJ/mol):

{"radical": "[S]c1cncc(Br)c1", "anion": "[S-]c1cncc(Br)c1", "electron_affinity_kj_per_mol": 281.4}